Bond dissociation enthalpies (calculated, gas phase, 298.15 K, machine-learned potential, ±0.02 eV)

CSC=CC[SiH3]:

bond	radicals formed	bond dissociation enthalpy (eV)
C-S	methyl radical ([CH3]) + [SiH3]CC=C[S]	2.830
C-Si	[CH2]C=CSC + [SiH3]	3.030
C-H	CSC=C[CH][SiH3] + hydrogen atom ([H])	3.586
C-S	C[S] + [CH]=CC[SiH3]	3.738
Si-H	CSC=CC[SiH2] + hydrogen atom ([H])	4.024
C-H	[CH2]SC=CC[SiH3] + hydrogen atom ([H])	4.068
C-C	[CH]=CSC + [CH2][SiH3]	4.351
C-H	CS[C]=CC[SiH3] + hydrogen atom ([H])	4.504
C-H	CSC=[C]C[SiH3] + hydrogen atom ([H])	4.677

C=CCNC(=O)CC(C)(C)C:

bond	radicals formed	bond dissociation enthalpy (eV)
C-H	C=C[CH]NC(=O)CC(C)(C)C + hydrogen atom ([H])	3.434
C-N	allyl radical ([CH2]C=C) + CC(C)(C)CC([NH])=O	3.516
C-C	[CH2]C(=O)NCC=C + tert-butyl radical (C[C](C)C)	3.619
C-C	C=CCNC(=O)C[C](C)C + methyl radical ([CH3])	3.763
C-C	C=CCN[C]=O + [CH2]C(C)(C)C	3.817
C-C	vinyl radical ([CH]=C) + [CH2]NC(=O)CC(C)(C)C	4.061
C-H	C=CCNC(=O)[CH]C(C)(C)C + hydrogen atom ([H])	4.130
C-N	C=CC[NH] + CC(C)(C)C[C]=O	4.175
C-H	[CH2]C(C)(C)CC(=O)NCC=C + hydrogen atom ([H])	4.441
N-H	C=CC[N]C(=O)CC(C)(C)C + hydrogen atom ([H])	4.698
C-H	C=[C]CNC(=O)CC(C)(C)C + hydrogen atom ([H])	4.723
C-H	[CH]=CCNC(=O)CC(C)(C)C + hydrogen atom ([H])	4.812

Nc1ccc(C2C=C(CO)C2)cc1:

bond	radicals formed	bond dissociation enthalpy (eV)
C-O	[CH2]C1=CC(c2ccc(N)cc2)C1 + hydroxyl radical ([OH])	3.406
C-H	Nc1ccc([C]2C=C(CO)C2)cc1 + hydrogen atom ([H])	3.512
C-H	Nc1ccc(C2C=C([CH]O)C2)cc1 + hydrogen atom ([H])	3.532
N-H	[NH]c1ccc(C2C=C(CO)C2)cc1 + hydrogen atom ([H])	3.897
C-H	Nc1ccc(C2[CH]C(CO)=C2)cc1 + hydrogen atom ([H])	3.982
C-C	Nc1cc[c]cc1 + OCC1=C[CH]C1	4.143
C-C	Nc1ccc(C2C=[C]C2)cc1 + [CH2]O	4.335
C-N	amino radical ([NH2]) + OCC1=CC(c2cc[c]cc2)C1	4.507
O-H	Nc1ccc(C2C=C(C[O])C2)cc1 + hydrogen atom ([H])	4.593
C-H	Nc1ccc(C2[C]=C(CO)C2)cc1 + hydrogen atom ([H])	4.836
C-H	Nc1c[c]c(C2C=C(CO)C2)cc1 + hydrogen atom ([H])	4.874
C-H	Nc1[c]cc(C2C=C(CO)C2)cc1 + hydrogen atom ([H])	4.901

O=C(CCc1ccccc1)CCc1ccccc1:

bond	radicals formed	bond dissociation enthalpy (eV)
C-C	[CH2]C(=O)CCc1ccccc1 + benzyl radical ([CH2]c1ccccc1)	3.180
C-C	O=[C]CCc1ccccc1 + [CH2]Cc1ccccc1	3.718
C-H	O=C(C[CH]c1ccccc1)CCc1ccccc1 + hydrogen atom ([H])	3.786
C-H	O=C([CH]Cc1ccccc1)CCc1ccccc1 + hydrogen atom ([H])	3.922
C-C	[CH2]CC(=O)CCc1ccccc1 + phenyl radical ([c]1ccccc1)	4.495
C-H	O=C(CCc1c[c]ccc1)CCc1ccccc1 + hydrogen atom ([H])	4.831
C-H	O=C(CCc1cc[c]cc1)CCc1ccccc1 + hydrogen atom ([H])	4.844
C-H	O=C(CCc1[c]cccc1)CCc1ccccc1 + hydrogen atom ([H])	4.876

O=[N+]([O-])NC(=S)NC(F)(F)F:

bond	radicals formed	bond dissociation enthalpy (eV)
N-N	O=[N+][O-] + [NH]C(=S)NC(F)(F)F	1.492
C-N	[NH][N+](=O)[O-] + FC(F)(F)N[C]=S	3.742
C-N	[NH]C(=S)N[N+](=O)[O-] + F[C](F)F	3.765
N-H	O=[N+]([O-])[N]C(=S)NC(F)(F)F + hydrogen atom ([H])	3.828
C-N	O=[N+]([O-])N[C]=S + [NH]C(F)(F)F	3.924
N-H	O=[N+]([O-])NC(=S)[N]C(F)(F)F + hydrogen atom ([H])	4.156
C-F	O=[N+]([O-])NC(=S)N[C](F)F + fluorine atom ([F])	5.379

O=C(C=CCC1CC1)CC1CC1:

bond	radicals formed	bond dissociation enthalpy (eV)
C-C	O=[C]C=CCC1CC1 + [CH2]C1CC1	3.457
C-H	O=C(C=C[CH]C1CC1)CC1CC1 + hydrogen atom ([H])	3.497
C-C	[CH2]C=CC(=O)CC1CC1 + [CH]1CC1	3.526
C-H	O=C([CH]C1CC1)C=CCC1CC1 + hydrogen atom ([H])	3.778
C-C	[CH2]C(=O)C=CCC1CC1 + [CH]1CC1	3.992
C-C	O=[C]CC1CC1 + [CH]=CCC1CC1	4.185
C-C	[CH]=CC(=O)CC1CC1 + [CH2]C1CC1	4.267
C-H	O=C(C=CCC1CC1)C[C]1CC1 + hydrogen atom ([H])	4.598
C-H	O=C(C=CC[C]1CC1)CC1CC1 + hydrogen atom ([H])	4.617
C-H	O=C(C=[C]CC1CC1)CC1CC1 + hydrogen atom ([H])	4.646
C-H	O=C(C=CCC1CC1)CC1[CH]C1 + hydrogen atom ([H])	4.711
C-H	O=C(C=CCC1[CH]C1)CC1CC1 + hydrogen atom ([H])	4.725
C-H	O=C([C]=CCC1CC1)CC1CC1 + hydrogen atom ([H])	4.741